Conformers of C#CC[C@H](C=O)/C=C\Br (computed, gas phase, atoms numbered as in the SMILES, hydrogens last, ±0.1 kcal/mol)

conformer: shape | ΔE (kcal/mol)
- 1: C2-C3-C4-C5 -177°; C3-C4-C5-O6 0°; C3-C4-C7-C8 -150° | 0.00
- 2: C2-C3-C4-C5 71°; C3-C4-C5-O6 13°; C3-C4-C7-C8 -149° | 0.39
- 3: C2-C3-C4-C5 -61°; C3-C4-C5-O6 -121°; C3-C4-C7-C8 -82° | 0.48
- 4: C2-C3-C4-C5 63°; C3-C4-C5-O6 -132°; C3-C4-C7-C8 -83° | 0.57
- 5: C2-C3-C4-C5 -172°; C3-C4-C5-O6 22°; C3-C4-C7-C8 78° | 1.36